**Calculated bond dissociation enthalpies (isolated molecules, 298.15 K, ±0.6 kcal/mol)**

CS(=O)(=O)c1nnsc1OCC=O:

bond	radicals formed	bond dissociation enthalpy (kcal/mol)
C-O	CS(=O)(=O)c1nnsc1[O] + [CH2]C=O	55.9
C-S	[CH3] + O=CCOc1snnc1[S](=O)=O	76.3
C-C	[CH2]Oc1snnc1S(C)(=O)=O + [CH]=O	82.0
C-S	C[S](=O)=O + O=CCOc1[c]nns1	83.5
C-H	CS(=O)(=O)c1nnsc1O[CH]C=O + [H]	90.4
C-H	CS(=O)(=O)c1nnsc1OC[C]=O + [H]	90.7
C-H	[CH2]S(=O)(=O)c1nnsc1OCC=O + [H]	105.4
C-O	CS(=O)(=O)c1[c]snn1 + [O]CC=O	105.6

C#Cc1ccc2cc(CN)oc2c1:

bond	radicals formed	bond dissociation enthalpy (kcal/mol)
C-N	C#Cc1ccc2cc([CH2])oc2c1 + [NH2]	69.6
C-H	C#Cc1ccc2cc([CH]N)oc2c1 + [H]	79.2
N-H	C#Cc1ccc2cc(C[NH])oc2c1 + [H]	100.9
C-C	C#Cc1ccc2c[c]oc2c1 + [CH2]N	105.3
C-H	C#Cc1c[c]c2cc(CN)oc2c1 + [H]	113.6
C-H	C#Cc1[c]cc2cc(CN)oc2c1 + [H]	114.4
C-H	C#Cc1[c]c2oc(CN)cc2cc1 + [H]	116.2
C-H	C#Cc1ccc2[c]c(CN)oc2c1 + [H]	120.2
C-H	[C]#Cc1ccc2cc(CN)oc2c1 + [H]	129.1
C-C	[C]#C + NCc1cc2cc[c]cc2o1	140.1